Distorted molecules, computed positions (Å) and forces (kcal/mol/Å, ±0.2). Atoms in the order of the SMILES, hydrogens last

O=C(/C=C\[C@@H](O)Cc1ccccc1)OC(F)(F)F:

Energy above the relaxed shape: 41.9 kcal/mol

{"atoms": ["O", "C", "C", "C", "C", "O", "C", "C", "C", "C", "C", "C", "C", "O", "C", "F", "F", "F", "H", "H", "H", "H", "H", "H", "H", "H", "H", "H", "H"],
 "positions": [[0.552, 1.207, -1.886], [-0.42, 1.75, -2.223], [-1.809, 1.819, -1.65], [-2.063, 1.308, -0.447], [-1.02, 0.647, 0.456], [-1.617, 0.837, 1.83], [-0.839, -0.796, 0.148], [0.116, -1.415, 1.09], [1.523, -1.256, 0.978], [2.409, -1.79, 1.825], [2.013, -2.577, 2.918], [0.629, -2.69, 3.232], [-0.37, -2.091, 2.282], [-0.532, 2.527, -3.368], [0.682, 2.656, -4.134], [0.381, 3.495, -5.267], [1.592, 3.179, -3.441], [1.073, 1.465, -4.568], [-2.617, 2.254, -2.29], [-3.108, 1.272, -0.053], [-0.128, 1.161, 0.403], [-1.09, 0.333, 2.46], [-0.523, -0.87, -0.849], [-1.837, -1.378, 0.289], [1.809, -0.764, 0.027], [3.458, -1.602, 1.661], [2.642, -2.964, 3.568], [0.195, -3.192, 4.066], [-1.366, -2.332, 2.308]],
 "forces": [[48.4, -30.3, 23.9], [-83.8, 43.6, -24.9], [-2.1, -3.7, -8.8], [-10.9, -16.8, 21.2], [-88.3, 14.6, 43.1], [15.5, -3.2, -38.1], [-48.6, -39.7, 28.2], [14.8, -32.4, 73.8], [-57.1, 25.7, -67.0], [31.6, -24.4, 33.6], [-112.4, 49.2, -39.7], [-24.9, 41.9, -80.6], [122.4, -1.7, -17.3], [48.3, 13.0, -45.6], [-80.8, -5.3, -45.1], [15.1, -49.8, 65.9], [39.0, 30.1, 18.5], [-5.7, 16.1, -7.4], [24.7, -10.0, 15.7], [24.0, 4.0, -7.2], [45.4, 23.2, -0.4], [2.9, -0.5, -4.8], [10.6, -7.4, -32.9], [32.9, 28.1, -11.9], [7.3, -2.3, 20.7], [4.1, -4.3, -1.0], [73.3, -40.1, 61.9], [6.9, -10.2, 12.3], [-52.4, -7.4, 13.8]]}

Bond to hydrogen, length, relaxed length, force on H away from its neighbour:
C3–H19 1.119 1.079 -30.7
C4–H20 1.117 1.084 -25.1
C5–H21 1.031 1.092 50.9
O6–H22 0.964 0.963 -1.3
C7–H23 1.048 1.088 35.0
C7–H24 1.164 1.092 -43.7
C9–H25 1.108 1.083 -16.9
C10–H26 1.078 1.080 3.4
C11–H27 0.984 1.081 103.5
C12–H28 1.066 1.081 11.6
C13–H29 1.025 1.083 53.0

COC(=O)CCON=O:

Energy above the relaxed shape: 258.8 kcal/mol

{"atoms": ["C", "O", "C", "O", "C", "C", "O", "N", "O", "H", "H", "H", "H", "H", "H", "H"],
 "positions": [[-2.478, 1.057, -0.954], [-1.059, 0.365, -1.354], [-0.47, -0.165, -0.333], [-1.049, -0.119, 0.847], [0.763, -0.874, -0.766], [1.567, -0.966, 0.615], [2.039, 0.298, 1.133], [1.706, 0.257, 2.364], [2.078, 1.741, 2.663], [-2.305, 1.745, -0.43], [-3.157, 0.514, -0.775], [-2.656, 1.315, -2.21], [1.144, -0.542, -1.359], [0.625, -1.754, -0.948], [2.176, -1.729, 0.661], [1.01, -1.405, 1.413]],
 "forces": [[188.1, -57.0, -368.8], [-67.6, 30.4, 7.6], [-89.6, -0.6, 100.9], [73.7, -11.5, -109.6], [-231.8, -57.3, 601.6], [-74.3, 45.0, -37.3], [-4.6, -60.8, -55.5], [50.9, 210.9, 57.0], [-42.5, -142.7, 9.6], [59.6, 230.5, 172.7], [-194.1, -188.2, 72.3], [3.8, 2.3, 90.0], [310.4, 284.0, -473.5], [-52.9, -227.0, -48.0], [117.5, -68.9, -23.0], [-46.5, 11.1, 4.0]]}

Bond to hydrogen, length, relaxed length, force on H away from its neighbour:
C1–H10 0.882 1.086 294.1
C1–H11 0.888 1.087 278.2
C1–H12 1.295 1.085 -87.4
C5–H13 0.779 1.088 633.2
C5–H14 0.909 1.092 237.4
C6–H15 0.977 1.089 125.9
C6–H16 1.068 1.089 22.7